Conformers, calculated (isolated molecules, atoms numbered as in the SMILES, hydrogens last, from a machine-learned potential, ±0.1 kcal/mol)

FCC/C=C/OC(F)(F)F

conformer	shape	relative energy (kcal/mol)
1	F1-C2-C3-C4 -63°; C2-C3-C4-C5 -121°; C4-C5-O6-C7 179°; C5-O6-C7-F8 -60°	0.00
2	F1-C2-C3-C4 65°; C2-C3-C4-C5 -10°; C4-C5-O6-C7 177°; C5-O6-C7-F8 -59°	0.65
3	F1-C2-C3-C4 -63°; C2-C3-C4-C5 -121°; C4-C5-O6-C7 -1°; C5-O6-C7-F8 -180°	1.16
4	F1-C2-C3-C4 -66°; C2-C3-C4-C5 9°; C4-C5-O6-C7 -1°; C5-O6-C7-F8 -61°	2.01
5	F1-C2-C3-C4 180°; C2-C3-C4-C5 0°; C4-C5-O6-C7 0°; C5-O6-C7-F8 -61°	2.63

C#C[C@H]1CC[C@H](NC#C[C@H]2CCCCCO[C@@H]2S(N)(=O)=O)N1

conformer	shape	relative energy (kcal/mol)
1	C5-C6-N7-C8 -55°; O16-C17-S18-N19 153°; C17-S18-N19-H43 -131°; hydrogen bond N19-H···N22 2.03 Å	0.00
2	C5-C6-N7-C8 60°; O16-C17-S18-N19 147°; C17-S18-N19-H43 93°	5.46
3	C5-C6-N7-C8 -51°; O16-C17-S18-N19 47°; C17-S18-N19-H43 -52°	6.39
4	C5-C6-N7-C8 62°; O16-C17-S18-N19 48°; C17-S18-N19-H43 71°	7.60
5	C5-C6-N7-C8 -59°; O16-C17-S18-N19 51°; C17-S18-N19-H43 -95°	8.65

C#C[C@H]1CC[C@H](NC#C[C@@H]2CCCCCO[C@H]2S(N)(=O)=O)N1

conformer	shape	relative energy (kcal/mol)
1	C5-C6-N7-C8 -45°; O16-C17-S18-N19 -45°; C17-S18-N19-H43 94°	0.00
2	C5-C6-N7-C8 -41°; O16-C17-S18-N19 -38°; C17-S18-N19-H43 -74°	0.58
3	C5-C6-N7-C8 -60°; O16-C17-S18-N19 59°; C17-S18-N19-H43 -99°	1.40
4	C5-C6-N7-C8 -58°; O16-C17-S18-N19 61°; C17-S18-N19-H43 132°	1.54
5	C5-C6-N7-C8 -173°; O16-C17-S18-N19 103°; C17-S18-N19-H43 98°; hydrogen bond N22-H···O20 2.11 Å	2.44

CC(C)C[C@H](F)Cc1ccccc1

conformer	shape	relative energy (kcal/mol)
1	C1-C2-C4-C5 -66°; C2-C4-C5-F6 -63°; C4-C5-C7-C8 -70°; C5-C7-C8-C9 -74°	0.00
2	C1-C2-C4-C5 -58°; C2-C4-C5-F6 -53°; C4-C5-C7-C8 -174°; C5-C7-C8-C9 -77°	0.54
3	C1-C2-C4-C5 -179°; C2-C4-C5-F6 -178°; C4-C5-C7-C8 49°; C5-C7-C8-C9 65°	0.63
4	C1-C2-C4-C5 64°; C2-C4-C5-F6 -74°; C4-C5-C7-C8 -69°; C5-C7-C8-C9 -74°	0.88
5	C1-C2-C4-C5 -60°; C2-C4-C5-F6 71°; C4-C5-C7-C8 -66°; C5-C7-C8-C9 -71°	1.24

Cc1coc(C(C)(C)C#CCO)c1

conformer	shape	relative energy (kcal/mol)
1	O4-C5-C6-C7 -61°; C10-C11-O12-H26 -49°	0.00
2	O4-C5-C6-C7 -63°; C10-C11-O12-H26 47°	0.01
3	O4-C5-C6-C7 60°; C10-C11-O12-H26 49°	0.04
4	O4-C5-C6-C7 60°; C10-C11-O12-H26 47°	0.07
5	O4-C5-C6-C7 -63°; C10-C11-O12-H26 -180°	1.45

C=C[C@H](C=O)B(O)O

conformer	shape	relative energy (kcal/mol)
1	C1-C2-C3-C4 -111°; C2-C3-C4-O5 -175°; C2-C3-B6-O7 -20°; C3-B6-O7-H14 -178°; C3-B6-O8-H15 -5°; hydrogen bond O8-H···O5 1.95 Å	0.00
2	C1-C2-C3-C4 -141°; C2-C3-C4-O5 -25°; C2-C3-B6-O7 -143°; C3-B6-O7-H14 -178°; C3-B6-O8-H15 -1°	2.52
3	C1-C2-C3-C4 -123°; C2-C3-C4-O5 141°; C2-C3-B6-O7 -124°; C3-B6-O7-H14 -1°; C3-B6-O8-H15 179°	2.96
4	C1-C2-C3-C4 65°; C2-C3-C4-O5 139°; C2-C3-B6-O7 -95°; C3-B6-O7-H14 177°; C3-B6-O8-H15 -179°	6.31